**Conformers (computed, isolated molecules, atoms numbered as in the SMILES, hydrogens last, machine-learned potential, ±0.1 kcal/mol)**

Nc1cccc(/C=C/CC=O)c1:

| conformer | shape | energy above the lowest (kcal/mol) |
| --- | --- | --- |
| 1 | H13-N1-C2-C3 -28°; C5-C6-C7-C8 -164°; C7-C8-C9-C10 129°; C8-C9-C10-O11 5° | 0.00 |
| 2 | H13-N1-C2-C3 28°; C5-C6-C7-C8 178°; C7-C8-C9-C10 109°; C8-C9-C10-O11 114° | 0.06 |
| 3 | H13-N1-C2-C3 -156°; C5-C6-C7-C8 11°; C7-C8-C9-C10 109°; C8-C9-C10-O11 118° | 0.11 |
| 4 | H13-N1-C2-C3 28°; C5-C6-C7-C8 -161°; C7-C8-C9-C10 130°; C8-C9-C10-O11 6° | 0.14 |
| 5 | H13-N1-C2-C3 26°; C5-C6-C7-C8 15°; C7-C8-C9-C10 128°; C8-C9-C10-O11 5° | 0.25 |

Nc1cccc(/C=C\CC=O)c1:

| conformer | shape | energy above the lowest (kcal/mol) |
| --- | --- | --- |
| 1 | H13-N1-C2-C3 -28°; C5-C6-C7-C8 141°; C7-C8-C9-C10 102°; C8-C9-C10-O11 -119° | 0.00 |
| 2 | H13-N1-C2-C3 27°; C5-C6-C7-C8 134°; C7-C8-C9-C10 103°; C8-C9-C10-O11 -13° | 0.62 |
| 3 | H13-N1-C2-C3 157°; C5-C6-C7-C8 -37°; C7-C8-C9-C10 103°; C8-C9-C10-O11 -120° | 0.90 |
| 4 | H13-N1-C2-C3 -150°; C5-C6-C7-C8 146°; C7-C8-C9-C10 -40°; C8-C9-C10-O11 149° | 0.90 |
| 5 | H13-N1-C2-C3 -27°; C5-C6-C7-C8 47°; C7-C8-C9-C10 -106°; C8-C9-C10-O11 6° | 1.15 |

C=Cn1cnc(OC)n1:

| conformer | shape | energy above the lowest (kcal/mol) |
| --- | --- | --- |
| 1 | C1-C2-N3-C4 -180°; N5-C6-O7-C8 -180° | 0.00 |
| 2 | C1-C2-N3-C4 -180°; N5-C6-O7-C8 0° | 0.59 |
| 3 | C1-C2-N3-C4 1°; N5-C6-O7-C8 -180° | 1.43 |
| 4 | C1-C2-N3-C4 0°; N5-C6-O7-C8 1° | 2.03 |

CC(C)(C)[C@@H]1COCO1:

| conformer | shape | energy above the lowest (kcal/mol) |
| --- | --- | --- |
| 1 | C1-C2-C5-C6 54° | 0.00 |
| 2 | C1-C2-C5-C6 60° | 0.96 |

CCO[C@@H](O)Cc1nnc(C(=O)O)nc1B(O)O:

| conformer | shape | energy above the lowest (kcal/mol) |
| --- | --- | --- |
| 1 | C1-C2-O3-C4 179°; C2-O3-C4-O5 68°; O3-C4-O5-H25 65°; O3-C4-C6-C7 64°; C4-C6-C7-N8 83°; hydrogen bond O17-H···O3 1.79 Å | 0.00 |
| 2 | C1-C2-O3-C4 175°; C2-O3-C4-O5 69°; O3-C4-O5-H25 -90°; O3-C4-C6-C7 59°; C4-C6-C7-N8 79°; hydrogen bond O13-H···N9 1.97 Å; hydrogen bond O17-H···O3 1.80 Å | 0.04 |
| 3 | C1-C2-O3-C4 173°; C2-O3-C4-O5 67°; O3-C4-O5-H25 -82°; O3-C4-C6-C7 -58°; C4-C6-C7-N8 -100°; hydrogen bond O13-H···N9 1.99 Å; hydrogen bond O17-H···N14 2.28 Å | 0.14 |
| 4 | C1-C2-O3-C4 178°; C2-O3-C4-O5 67°; O3-C4-O5-H25 72°; O3-C4-C6-C7 -173°; C4-C6-C7-N8 96°; hydrogen bond O17-H···N14 2.19 Å | 0.81 |
| 5 | C1-C2-O3-C4 179°; C2-O3-C4-O5 62°; O3-C4-O5-H25 86°; O3-C4-C6-C7 -55°; C4-C6-C7-N8 -88°; hydrogen bond O5-H···N8 2.29 Å; hydrogen bond O13-H···N14 1.98 Å | 4.62 |

O=[N+]([O-])c1ccc(CC(Br)Br)cc1:

| conformer | shape | energy above the lowest (kcal/mol) |
| --- | --- | --- |
| 1 | O1-N2-C4-C5 0°; C6-C7-C8-C9 -102°; C7-C8-C9-Br10 -172° | 0.00 |
| 2 | O1-N2-C4-C5 180°; C6-C7-C8-C9 -90°; C7-C8-C9-Br10 62° | 0.46 |
| 3 | O1-N2-C4-C5 0°; C6-C7-C8-C9 0°; C7-C8-C9-Br10 64° | 2.95 |